Computed conformers of N#CCC1=C[C@@H](C=O)C1 (gas phase, atoms numbered as in the SMILES, hydrogens last, ±0.4 kJ/mol)

conformer: shape | energy above the lowest (kJ/mol)
1: C2-C3-C4-C5 -127°; C5-C6-C7-O8 -130° | 0.00
2: C2-C3-C4-C5 126°; C5-C6-C7-O8 -129° | 0.22
3: C2-C3-C4-C5 123°; C5-C6-C7-O8 104° | 2.06